Relaxed molecules, calculated positions (Å). Atoms in no particular order

atom	x (Å)	y (Å)	z (Å)
H1	0.718	-0.013	1.448
H2	0.306	-1.671	1.065
O3	-1.784	1.891	0.488
H4	-1.215	1.395	-1.447
O5	1.461	-0.277	-1.498
O6	-1.860	-0.259	1.024
C7	-0.874	1.287	-0.421
H8	0.083	1.781	-0.281
C9	1.534	-0.715	-0.379
H10	-1.149	-0.827	-0.837
C11	-0.864	-0.198	0.006
C12	0.425	-0.677	0.634
H13	3.306	-1.258	-0.587
O14	2.644	-1.289	0.115
O15	-2.731	0.829	0.670

Bonds of each atom but hydrogen, with their lengths:
O3: C7 1.421, O15 1.434
O5: C9 1.204
O6: C11 1.426, O15 1.438
C7: O3 1.421, H4 1.087, H8 1.086, C11 1.545
C9: O5 1.204, C12 1.502, O14 1.344
C11: O6 1.426, C7 1.545, H10 1.090, C12 1.512
C12: H1 1.091, H2 1.090, C9 1.502, C11 1.512
O14: C9 1.344, H13 0.965
O15: O3 1.434, O6 1.438

Double bond: O5=C9

SMILES: O=C(O)C[C@@H]1COOO1

Atoms in the order of the SMILES: O5, C9, O14, C12, C11, C7, O3, O15, O6


atom	x (Å)	y (Å)	z (Å)
C1	2.907	3.513	2.154
C2	-2.185	-1.704	-1.361
F3	-1.152	-5.121	-1.856
H4	-1.147	2.815	0.281
H5	0.861	-3.980	-0.720
H6	0.935	-1.604	-0.050
H7	2.691	4.553	2.348
H8	0.496	4.160	1.325
C9	2.043	2.677	1.566
H10	2.342	1.650	1.409
C11	0.045	-1.993	-0.521
C12	-2.232	-3.040	-1.740
C13	-0.206	2.349	0.546
C14	-0.080	0.947	0.221
H15	-3.045	-1.072	-1.545
C16	0.018	-3.328	-0.892
C17	0.732	3.119	1.142
H18	-1.988	0.789	-0.612
Cl19	4.472	3.018	2.669
H20	-3.102	-3.468	-2.213
C21	-1.072	0.258	-0.375
H22	0.847	0.446	0.469
C23	-1.055	-1.155	-0.748
C24	-1.124	-3.829	-1.496

Bonds of each atom but hydrogen, with their lengths:
C1: H7 1.080, C9 1.338, Cl19 1.720
C2: C12 1.390, H15 1.083, C23 1.398
F3: C24 1.342
C9: C1 1.338, H10 1.081, C17 1.447
C11: H6 1.079, C16 1.386, C23 1.401
C12: C2 1.390, H20 1.079, C24 1.382
C13: H4 1.083, C14 1.445, C17 1.352
C14: C13 1.445, C21 1.347, H22 1.083
C16: H5 1.080, C11 1.386, C24 1.386
C17: H8 1.083, C9 1.447, C13 1.352
Cl19: C1 1.720
C21: C14 1.347, H18 1.085, C23 1.462
C23: C2 1.398, C11 1.401, C21 1.462
C24: F3 1.342, C12 1.382, C16 1.386

Double bonds: C1=C9, C13=C17, C14=C21
Aromatic bonds: C2:C12, C2:C23, C11:C16, C11:C23, C12:C24, C16:C24

SMILES: Fc1ccc(/C=C/C=C\C=C\Cl)cc1

Atoms in the order of the SMILES: F3, C24, C12, C2, C23, C21, C14, C13, C17, C9, C1, Cl19, C11, C16


atom	x (Å)	y (Å)	z (Å)
O1	0.068	1.347	-1.822
H2	1.962	-2.723	0.329
S3	1.284	0.900	-1.101
C4	-3.147	-0.090	0.799
H5	2.098	3.053	-0.693
C6	1.769	2.253	-0.034
H7	-3.238	-0.443	1.817
H8	-0.502	-1.540	-1.071
S9	-0.543	0.364	1.316
C10	1.080	-2.683	-0.297
H11	-4.044	-0.031	0.197
H12	-1.851	0.648	-0.720
H13	0.908	2.564	0.553
H14	0.783	-3.594	-0.798
H15	1.629	-0.410	0.850
C16	0.379	-1.561	-0.443
C17	0.749	-0.274	0.218
H18	2.593	1.935	0.605
C19	-1.974	0.287	0.292

Bonds of each atom but hydrogen, with their lengths:
O1: S3 1.483
S3: O1 1.483, C6 1.790, C17 1.845
C4: H7 1.081, H11 1.082, C19 1.332
C6: S3 1.790, H5 1.087, H13 1.087, H18 1.090
S9: C17 1.812, C19 1.761
C10: H2 1.082, H14 1.081, C16 1.331
C16: H8 1.082, C10 1.331, C17 1.493
C17: S3 1.845, S9 1.812, H15 1.092, C16 1.493
C19: C4 1.332, S9 1.761, H12 1.081

Double bonds: O1=S3, C4=C19, C10=C16

SMILES: C=CS[C@@H](C=C)[S@](C)=O

Atoms in the order of the SMILES: C4, C19, S9, C17, C16, C10, S3, C6, O1


atom	x (Å)	y (Å)	z (Å)
H1	2.356	0.050	-0.740
H2	-3.204	-0.671	-1.306
H3	-1.405	-3.154	1.642
C4	0.792	1.485	-0.129
H5	-2.735	-3.138	0.484
H6	-0.753	-2.557	-1.756
H7	0.288	-1.138	-1.735
O8	2.820	1.996	-1.457
H9	1.134	3.234	-0.839
H10	0.614	-2.486	-0.643
C11	3.346	1.912	-0.119
C12	-0.179	-1.896	-1.104
H13	-2.159	0.746	-1.193
H14	4.324	1.456	-0.053
H15	-3.259	0.359	0.126
H16	-2.798	-2.107	1.912
C17	-0.320	-0.140	1.442
H18	0.112	1.075	-0.882
C19	-2.135	-2.512	1.146
O20	0.663	2.890	-0.071
H21	0.959	1.437	2.039
C22	0.468	0.921	1.219
Si23	-1.297	-1.142	0.195
C24	2.204	1.102	-0.526
C25	-2.595	-0.075	-0.623
H26	-0.418	-0.439	2.483
H27	3.174	2.791	0.486

Bonds of each atom but hydrogen, with their lengths:
C4: H18 1.094, O20 1.412, C22 1.497, C24 1.516
O8: C11 1.440, C24 1.430
C11: O8 1.440, H14 1.081, C24 1.458, H27 1.081
C12: H6 1.092, H7 1.091, H10 1.091, Si23 1.872
C17: C22 1.340, Si23 1.874, H26 1.088
C19: H3 1.091, H5 1.091, H16 1.091, Si23 1.866
O20: C4 1.412, H9 0.964
C22: C4 1.497, C17 1.340, H21 1.086
Si23: C12 1.872, C17 1.874, C19 1.866, C25 1.869
C24: H1 1.084, C4 1.516, O8 1.430, C11 1.458
C25: H2 1.092, H13 1.090, H15 1.091, Si23 1.869

Double bond: C17=C22

SMILES: C[Si](C)(C)/C=C\[C@@H](O)[C@@H]1CO1

Atoms in the order of the SMILES: C19, Si23, C12, C25, C17, C22, C4, O20, C24, C11, O8


atom	x (Å)	y (Å)	z (Å)
H1	-0.238	-0.647	-1.679
H2	-2.797	4.001	0.799
C3	-2.470	2.488	-0.692
H4	0.659	-3.582	0.443
H5	2.774	-1.903	-0.973
H6	2.079	-4.230	-0.421
F7	2.458	-3.175	1.245
C8	-0.417	1.582	0.955
H9	-0.968	3.187	2.255
H10	-3.265	2.834	-1.339
H11	1.233	-2.339	-1.705
H12	0.376	1.241	1.599
C13	1.724	-2.123	-0.758
C14	-1.180	2.684	1.322
C15	0.068	-0.261	-0.715
C16	-1.711	1.388	-1.061
H17	2.158	-1.241	1.409
C18	1.071	-0.931	-0.126
C19	-2.209	3.144	0.506
H20	-1.920	0.883	-1.996
C21	1.670	-3.367	0.100
C22	-0.673	0.910	-0.248
O23	1.581	-0.545	1.079

Bonds of each atom but hydrogen, with their lengths:
C3: H10 1.082, C16 1.386, C19 1.391
F7: C21 1.403
C8: H12 1.077, C14 1.390, C22 1.402
C13: H5 1.094, H11 1.088, C18 1.499, C21 1.512
C14: C8 1.390, H9 1.081, C19 1.392
C15: H1 1.083, C18 1.342, C22 1.462
C16: C3 1.386, H20 1.083, C22 1.402
C18: C13 1.499, C15 1.342, O23 1.364
C19: H2 1.080, C3 1.391, C14 1.392
C21: H4 1.089, H6 1.088, F7 1.403, C13 1.512
C22: C8 1.402, C15 1.462, C16 1.402
O23: H17 0.962, C18 1.364

Double bond: C15=C18
Aromatic bonds: C3:C16, C3:C19, C8:C14, C8:C22, C14:C19, C16:C22

SMILES: O/C(=C\c1ccccc1)CCF

Atoms in the order of the SMILES: O23, C18, C15, C22, C8, C14, C19, C3, C16, C13, C21, F7


atom	x (Å)	y (Å)	z (Å)
H1	-1.067	-0.753	-4.007
C2	-1.140	-0.559	-2.950
H3	-2.052	-2.350	-2.169
O4	0.094	-0.689	2.180
H5	-1.916	-1.244	0.225
C6	-1.584	-0.772	-0.687
H7	-1.432	1.122	1.271
S8	-0.585	0.928	-2.309
C9	-1.041	0.483	-0.710
H10	2.557	-1.290	2.418
H11	2.992	0.438	2.230
C12	-0.770	1.394	0.451
C13	-1.647	-1.369	-1.975
O14	1.542	2.025	0.659
C15	0.665	1.226	0.894
C16	0.996	-0.054	1.681
H17	-0.919	2.438	0.185
H18	2.860	-0.572	0.811
C19	2.446	-0.402	1.804

Bonds of each atom but hydrogen, with their lengths:
C2: H1 1.077, S8 1.712, C13 1.365
O4: C16 1.211
C6: H5 1.079, C9 1.368, C13 1.421
S8: C2 1.712, C9 1.721
C9: C6 1.368, S8 1.721, C12 1.500
C12: H7 1.088, C9 1.500, C15 1.511, H17 1.088
C13: C2 1.365, H3 1.079, C6 1.421
O14: C15 1.209
C15: C12 1.511, O14 1.209, C16 1.539
C16: O4 1.211, C15 1.539, C19 1.496
C19: H10 1.085, H11 1.089, C16 1.496, H18 1.089

Double bonds: O4=C16, O14=C15
Aromatic bonds: C2:S8, C2:C13, C6:C9, C6:C13, S8:C9

SMILES: CC(=O)C(=O)Cc1cccs1

Atoms in the order of the SMILES: C19, C16, O4, C15, O14, C12, C9, C6, C13, C2, S8


atom	x (Å)	y (Å)	z (Å)
C1	1.103	3.175	-1.066
C2	1.580	2.120	-1.419
H3	-0.916	-4.251	0.974
H4	-3.079	-0.891	2.611
H5	0.152	5.004	-1.492
C6	0.279	-1.796	-0.156
H7	1.273	5.055	-0.131
C8	-2.437	-1.591	2.110
H9	2.255	-1.194	-1.843
C10	-1.283	-3.273	1.229
H11	-0.300	4.278	0.051
H12	-2.980	-3.618	2.671
C13	-0.792	-2.089	0.756
C14	0.527	4.444	-0.637
O15	-1.496	-1.051	1.293
H16	0.797	-2.661	-0.551
H17	2.985	0.966	-2.547
C18	0.656	-0.556	-0.531
C19	1.741	-0.325	-1.451
C20	-2.355	-2.944	2.112
C21	2.159	0.896	-1.852
H22	0.135	0.306	-0.135

Bonds of each atom but hydrogen, with their lengths:
C1: C2 1.210, C14 1.458
C2: C1 1.210, C21 1.422
C6: C13 1.437, H16 1.083, C18 1.349
C8: H4 1.074, O15 1.358, C20 1.355
C10: H3 1.075, C13 1.366, C20 1.427
C13: C6 1.437, C10 1.366, O15 1.364
C14: C1 1.458, H5 1.089, H7 1.089, H11 1.088
O15: C8 1.358, C13 1.364
C18: C6 1.349, C19 1.441, H22 1.082
C19: H9 1.083, C18 1.441, C21 1.351
C20: C8 1.355, C10 1.427, H12 1.076
C21: C2 1.422, H17 1.082, C19 1.351

Double bonds: C6=C18, C19=C21
Triple bond: C1#C2
Aromatic bonds: C8:O15, C8:C20, C10:C13, C10:C20, C13:O15

SMILES: CC#C/C=C\C=C\c1ccco1

Atoms in the order of the SMILES: C14, C1, C2, C21, C19, C18, C6, C13, C10, C20, C8, O15


atom	x (Å)	y (Å)	z (Å)
H1	-1.949	0.524	2.654
H2	0.276	1.299	1.955
H3	0.297	-0.405	2.411
F4	1.931	-1.052	-3.419
C5	-0.058	0.304	1.662
C6	0.515	-0.052	0.317
N7	-2.090	1.309	0.737
H8	0.868	1.974	-0.282
C9	1.469	-0.725	-2.199
H10	1.731	1.366	-2.540
H11	-1.925	-0.724	1.408
C12	-1.584	0.290	1.653
C13	1.407	0.608	-1.842
H14	-3.100	1.330	0.758
H15	-1.824	1.080	-0.213
C16	0.926	0.935	-0.577
C17	0.599	-1.388	-0.083
H18	1.147	-2.766	-1.657
C19	1.076	-1.736	-1.341
H20	0.289	-2.168	0.600

Bonds of each atom but hydrogen, with their lengths:
F4: C9 1.345
C5: H2 1.090, H3 1.091, C6 1.505, C12 1.526
C6: C5 1.505, C16 1.394, C17 1.397
N7: C12 1.461, H14 1.010, H15 1.013
C9: F4 1.345, C13 1.381, C19 1.383
C12: H1 1.091, C5 1.526, N7 1.461, H11 1.097
C13: C9 1.381, H10 1.080, C16 1.392
C16: C6 1.394, H8 1.082, C13 1.392
C17: C6 1.397, C19 1.390, H20 1.082
C19: C9 1.383, C17 1.390, H18 1.080

Aromatic bonds: C6:C16, C6:C17, C9:C13, C9:C19, C13:C16, C17:C19

SMILES: NCCc1ccc(F)cc1

Atoms in the order of the SMILES: N7, C12, C5, C6, C16, C13, C9, F4, C19, C17